Molecules relaxed and distorted: calculated positions (bohr); atoms in the order of the SMILES, hydrogens last

# CC(=O)C[SiH2]Cc1ccc(C(F)(F)F)cc1

Relaxed:
atom x y z
C1 -0.725 7.064 4.826
C2 -0.052 4.583 3.602
O3 2.093 3.762 3.638
C4 -2.141 3.208 2.262
Si5 -1.928 3.787 -1.246
C6 1.034 2.331 -2.532
C7 1.035 -0.484 -2.163
C8 -0.146 -2.069 -3.911
C9 -0.212 -4.667 -3.549
C10 0.910 -5.709 -1.416
C11 0.779 -8.496 -0.947
F12 0.407 -9.807 -3.075
F13 2.897 -9.378 0.117
F14 -1.122 -9.097 0.623
C15 2.087 -4.157 0.350
C16 2.145 -1.562 -0.023
H17 -1.985 6.712 6.418
H18 0.972 8.011 5.482
H19 -1.744 8.262 3.494
H20 -3.996 3.803 2.932
H21 -1.923 1.180 2.557
H22 -4.162 2.655 -2.480
H23 -1.929 6.547 -1.703
H24 1.176 2.799 -4.537
H25 2.642 3.187 -1.569
H26 -1.011 -1.263 -5.579
H27 -1.116 -5.876 -4.923
H28 2.969 -4.976 1.999
H29 3.042 -0.345 1.355

0.0060 hartree higher:
atom x y z
C1 -0.725 7.064 4.826
C2 -0.052 4.583 3.602
O3 2.093 3.762 3.638
C4 -2.141 3.208 2.262
Si5 -1.928 3.787 -1.246
C6 1.034 2.331 -2.532
C7 1.035 -0.484 -2.163
C8 -0.146 -2.069 -3.911
C9 -0.212 -4.667 -3.549
C10 0.910 -5.709 -1.416
C11 0.779 -8.496 -0.947
F12 0.407 -9.807 -3.075
F13 2.897 -9.378 0.117
F14 -1.122 -9.097 0.623
C15 2.087 -4.157 0.350
C16 2.145 -1.562 -0.023
H17 -1.985 6.712 6.418
H18 0.972 8.011 5.482
H19 -1.848 8.383 3.360
H20 -3.996 3.803 2.932
H21 -1.923 1.180 2.557
H22 -4.162 2.655 -2.480
H23 -1.929 6.547 -1.703
H24 1.176 2.799 -4.537
H25 2.642 3.187 -1.569
H26 -1.011 -1.263 -5.579
H27 -1.116 -5.876 -4.923
H28 2.969 -4.976 1.999
H29 3.042 -0.345 1.355

# O=CCC(=O)C[C@@H](O)[C@@H]1CO1

Relaxed:
atom x y z
O1 1.062 3.253 5.294
C2 2.974 3.263 4.051
C3 3.040 3.284 1.207
C4 0.445 3.395 0.020
O5 -0.220 5.201 -1.214
C6 -1.250 1.111 0.326
C7 -1.015 -0.581 -1.983
O8 1.515 -1.444 -2.112
C9 -2.820 -2.781 -1.836
C10 -2.116 -5.125 -0.571
O11 -2.067 -4.934 -3.284
H12 4.840 3.262 4.975
H13 4.158 4.898 0.579
H14 3.996 1.561 0.578
H15 -3.187 1.787 0.490
H16 -0.762 0.040 2.014
H17 -1.468 0.526 -3.671
H18 1.530 -2.800 -3.328
H19 -4.807 -2.303 -1.997
H20 -0.273 -5.265 0.300
H21 -3.578 -6.348 0.165

0.0100 hartree higher:
atom x y z
O1 1.081 3.230 5.336
C2 3.004 3.276 3.994
C3 3.029 3.312 1.215
C4 0.441 3.372 -0.014
O5 -0.246 5.224 -1.206
C6 -1.171 1.139 0.293
C7 -1.008 -0.596 -1.970
O8 1.518 -1.467 -2.141
C9 -2.836 -2.723 -1.876
C10 -2.120 -5.080 -0.626
O11 -2.061 -4.925 -3.275
H12 4.776 3.269 4.972
H13 4.155 4.960 0.593
H14 3.924 1.621 0.631
H15 -3.123 1.771 0.510
H16 -0.772 0.031 2.063
H17 -1.486 0.530 -3.629
H18 1.610 -2.801 -3.362
H19 -4.849 -2.279 -1.973
H20 -0.253 -5.322 0.287
H21 -3.561 -6.324 0.213